Calculated conformers (gas phase, atoms numbered as in the SMILES, hydrogens last, from a machine-learned potential, ±0.1 kcal/mol):

C=C/C=C/C(=O)c1ccccc1:

{"conformer": "1", "shape": "C1-C2-C3-C4 -180°; C3-C4-C5-O6 -1°; C4-C5-C7-C8 0°", "relative_energy_kcal_per_mol": 0.00}
{"conformer": "2", "shape": "C1-C2-C3-C4 179°; C3-C4-C5-O6 154°; C4-C5-C7-C8 -36°", "relative_energy_kcal_per_mol": 0.69}
{"conformer": "3", "shape": "C1-C2-C3-C4 -31°; C3-C4-C5-O6 -9°; C4-C5-C7-C8 165°", "relative_energy_kcal_per_mol": 2.95}
{"conformer": "4", "shape": "C1-C2-C3-C4 -30°; C3-C4-C5-O6 -152°; C4-C5-C7-C8 -146°", "relative_energy_kcal_per_mol": 3.80}
{"conformer": "5", "shape": "C1-C2-C3-C4 31°; C3-C4-C5-O6 -154°; C4-C5-C7-C8 36°", "relative_energy_kcal_per_mol": 3.83}

C=C/C=C\C(=O)c1ccccc1:

{"conformer": "1", "shape": "C1-C2-C3-C4 180°; C3-C4-C5-O6 -20°; C4-C5-C7-C8 -19°", "relative_energy_kcal_per_mol": 0.00}
{"conformer": "2", "shape": "C1-C2-C3-C4 180°; C3-C4-C5-O6 132°; C4-C5-C7-C8 -22°", "relative_energy_kcal_per_mol": 1.46}
{"conformer": "3", "shape": "C1-C2-C3-C4 39°; C3-C4-C5-O6 -124°; C4-C5-C7-C8 16°", "relative_energy_kcal_per_mol": 4.43}
{"conformer": "4", "shape": "C1-C2-C3-C4 -38°; C3-C4-C5-O6 44°; C4-C5-C7-C8 -163°", "relative_energy_kcal_per_mol": 4.92}
{"conformer": "5", "shape": "C1-C2-C3-C4 44°; C3-C4-C5-O6 56°; C4-C5-C7-C8 13°", "relative_energy_kcal_per_mol": 5.80}

C=C/C=C/C(=O)c1cccs1:

{"conformer": "1", "shape": "C1-C2-C3-C4 -180°; C3-C4-C5-O6 3°; C4-C5-C7-C8 1°", "relative_energy_kcal_per_mol": 0.00}
{"conformer": "2", "shape": "C1-C2-C3-C4 -180°; C3-C4-C5-O6 0°; C4-C5-C7-C8 -180°", "relative_energy_kcal_per_mol": 0.50}
{"conformer": "3", "shape": "C1-C2-C3-C4 179°; C3-C4-C5-O6 148°; C4-C5-C7-C8 -22°", "relative_energy_kcal_per_mol": 1.57}
{"conformer": "4", "shape": "C1-C2-C3-C4 179°; C3-C4-C5-O6 149°; C4-C5-C7-C8 163°", "relative_energy_kcal_per_mol": 2.37}
{"conformer": "5", "shape": "C1-C2-C3-C4 31°; C3-C4-C5-O6 1°; C4-C5-C7-C8 -2°", "relative_energy_kcal_per_mol": 3.04}

C=C/C=C\C(=O)c1cccs1:

{"conformer": "1", "shape": "C1-C2-C3-C4 180°; C3-C4-C5-O6 0°; C4-C5-C7-C8 0°", "relative_energy_kcal_per_mol": 0.00}
{"conformer": "2", "shape": "C1-C2-C3-C4 -180°; C3-C4-C5-O6 1°; C4-C5-C7-C8 -180°", "relative_energy_kcal_per_mol": 0.50}
{"conformer": "3", "shape": "C1-C2-C3-C4 179°; C3-C4-C5-O6 127°; C4-C5-C7-C8 -10°", "relative_energy_kcal_per_mol": 2.09}
{"conformer": "4", "shape": "C1-C2-C3-C4 -180°; C3-C4-C5-O6 123°; C4-C5-C7-C8 171°", "relative_energy_kcal_per_mol": 3.13}
{"conformer": "5", "shape": "C1-C2-C3-C4 39°; C3-C4-C5-O6 -119°; C4-C5-C7-C8 7°", "relative_energy_kcal_per_mol": 5.08}